Reaction enthalpies from bond strengths, computed (gas phase, 298.15 K, bond dissociation enthalpies in kJ/mol, ±2 kJ/mol)

CC(=O)c1cc(N(C)C)on1 + chlorine, ClCl -> CN(C)c1cc(C(=O)CCl)no1 + hydrogen chloride, Cl
Broken: C-H in CC(=O)c1cc(N(C)C)on1 400, Cl-Cl in chlorine, ClCl 242
Formed: C-Cl in CN(C)c1cc(C(=O)CCl)no1 311, H-Cl in hydrogen chloride, Cl 431
ΔH = 642 - 742 = -100 kJ/mol